# Conformers (computed, isolated molecules, atoms numbered as in the SMILES, hydrogens last, ±0.4 kJ/mol)

## COC(=O)c1ncc(Cc2ccccc2)cn1

| conformer | shape | relative energy (kJ/mol) |
| --- | --- | --- |
| 1 | C1-O2-C3-O4 0°; O2-C3-C5-N6 179°; C7-C8-C9-C10 121°; C8-C9-C10-C11 -68° | 0.0 |
| 2 | C1-O2-C3-O4 0°; O2-C3-C5-N6 -178°; C7-C8-C9-C10 -47°; C8-C9-C10-C11 112° | 0.1 |
| 3 | C1-O2-C3-O4 0°; O2-C3-C5-N6 -6°; C7-C8-C9-C10 9°; C8-C9-C10-C11 84° | 0.6 |
| 4 | C1-O2-C3-O4 0°; O2-C3-C5-N6 2°; C7-C8-C9-C10 -98°; C8-C9-C10-C11 -97° | 0.8 |
| 5 | C1-O2-C3-O4 0°; O2-C3-C5-N6 2°; C7-C8-C9-C10 83°; C8-C9-C10-C11 9° | 2.0 |

## COC(=O)c1ncc(N)cn1

| conformer | shape | relative energy (kJ/mol) |
| --- | --- | --- |
| 1 | C1-O2-C3-O4 0°; O2-C3-C5-N6 179°; C7-C8-N9-H16 -24° | 0.0 |
| 2 | C1-O2-C3-O4 173°; O2-C3-C5-N6 -61°; C7-C8-N9-H16 -158° | 27.8 |